**Effects of one substituent (calculated, isolated molecules, 298.15 K, from a machine-learned potential, ±2 kJ/mol)**

Bond dissociation enthalpy:

substituent: molecule, product, bond dissociation enthalpy (kJ/mol)
ethyl: CCCOC(=O)OCCC, [CH2]CC + CCCOC([O])=O, 376
isopropenyl: C=C(C)COC(=O)OCCC, C=C(C)COC([O])=O + [CH2]CC, 377
H: CCCOC(=O)OC, [CH2]CC + COC([O])=O, 378
propynyl: CC#CCOC(=O)OCCC, CC#CCOC([O])=O + [CH2]CC, 378
4-pyridyl: CCCOC(=O)OCc1ccncc1, [CH2]CC + [O]C(=O)OCc1ccncc1, 381
acetamido: CCCOC(=O)OCNC(C)=O, [CH2]CC + CC(=O)NCOC([O])=O, 382
acetyl: CCCOC(=O)OCC(C)=O, [CH2]CC + CC(=O)COC([O])=O, 384

vinyl: C=CCCCCCC=O, C=C[CH]CCCCC=O + [H], 360
ethynyl: C#CCCCCCC=O, C#C[CH]CCCCC=O + [H], 374
cyano: N#CCCCCCC=O, N#C[CH]CCCCC=O + [H], 386
methylthio: CSCCCCCC=O, CS[CH]CCCCC=O + [H], 389
hydroxy: O=CCCCCCO, O=CCCCC[CH]O + [H], 390
nitro: O=CCCCCC[N+](=O)[O-], O=CCCCC[CH][N+](=O)[O-] + [H], 405
cyclopropyl: O=CCCCCCC1CC1, O=CCCCC[CH]C1CC1 + [H], 405
methyl: CCCCCCC=O, C[CH]CCCCC=O + [H], 410

Hydration of the carbonyl group with O:

substituent: molecule, product, reaction enthalpy (kJ/mol)
4-pyridyl: O=C(Cc1ccncc1)CC(O)S, OC(S)CC(O)(O)Cc1ccncc1, -38
methoxymethyl: COCCC(=O)CC(O)S, COCCC(O)(O)CC(O)S, -36
bromo: O=C(CBr)CC(O)S, OC(S)CC(O)(O)CBr, -35
methoxy: COCC(=O)CC(O)S, COCC(O)(O)CC(O)S, -34
hydroxy: O=C(CO)CC(O)S, OCC(O)(O)CC(O)S, -32
H: CC(=O)CC(O)S, CC(O)(O)CC(O)S, -30